## Effects of one substituent (calculated, isolated molecules, 298.15 K, ±0.03 eV)

### Addition of hydrogen cyanide to the carbonyl group with C#N

substituent: molecule; product; reaction enthalpy (eV)
amino: NCC(=O)C1CC1; N#CC(O)(CN)C1CC1; -0.474
4-methoxyphenyl: COc1ccc(CC(=O)C2CC2)cc1; COc1ccc(CC(O)(C#N)C2CC2)cc1; -0.435
ethynyl: C#CCC(=O)C1CC1; C#CCC(O)(C#N)C1CC1; -0.410
methylthio: CSCC(=O)C1CC1; CSCC(O)(C#N)C1CC1; -0.408
H: CC(=O)C1CC1; CC(O)(C#N)C1CC1; -0.379
isopropenyl: C=C(C)CC(=O)C1CC1; C=C(C)CC(O)(C#N)C1CC1; -0.350

### Bond dissociation enthalpy

substituent: molecule; product; bond dissociation enthalpy (eV)
acetamido: CC(=O)NCC(CC=O)N(C)C; [CH2]C(CNC(C)=O)N(C)C + [CH]=O; 3.601
nitro: CN(C)C(CC=O)C[N+](=O)[O-]; [CH2]C(C[N+](=O)[O-])N(C)C + [CH]=O; 3.622
cyano: CN(C)C(CC#N)CC=O; [CH2]C(CC#N)N(C)C + [CH]=O; 3.640
H: CC(CC=O)N(C)C; [CH2]C(C)N(C)C + [CH]=O; 3.643
4-methylphenyl: Cc1ccc(CC(CC=O)N(C)C)cc1; [CH2]C(Cc1ccc(C)cc1)N(C)C + [CH]=O; 3.652
4-pyridyl: CN(C)C(CC=O)Cc1ccncc1; [CH2]C(Cc1ccncc1)N(C)C + [CH]=O; 3.671

dimethylamino: CN(C)c1ccnc(C=O)n1; CN(C)c1[c]cnc(C=O)n1 + [H]; 4.879
phenyl: O=Cc1nccc(-c2ccccc2)n1; O=Cc1nc[c]c(-c2ccccc2)n1 + [H]; 4.900
isopropenyl: C=C(C)c1ccnc(C=O)n1; C=C(C)c1[c]cnc(C=O)n1 + [H]; 4.904
isopropyl: CC(C)c1ccnc(C=O)n1; CC(C)c1[c]cnc(C=O)n1 + [H]; 4.959
cyclopropyl: O=Cc1nccc(C2CC2)n1; O=Cc1nc[c]c(C2CC2)n1 + [H]; 4.961
benzyl: O=Cc1nccc(Cc2ccccc2)n1; O=Cc1nc[c]c(Cc2ccccc2)n1 + [H]; 4.962
H: O=Cc1ncccn1; O=Cc1nc[c]cn1 + [H]; 4.973
acetoxy: CC(=O)Oc1ccnc(C=O)n1; CC(=O)Oc1[c]cnc(C=O)n1 + [H]; 4.973
hydroxymethyl: O=Cc1nccc(CO)n1; O=Cc1nc[c]c(CO)n1 + [H]; 4.978
ethynyl: C#Cc1ccnc(C=O)n1; C#Cc1[c]cnc(C=O)n1 + [H]; 5.006
cyanomethyl: N#CCc1ccnc(C=O)n1; N#CCc1[c]cnc(C=O)n1 + [H]; 5.022
fluoro: O=Cc1nccc(F)n1; O=Cc1nc[c]c(F)n1 + [H]; 5.059